**Bond lengths and angles, computed (isolated molecules, atoms numbered as in the SMILES, hydrogens last)**

C#CN1CO[C@]2(S(C)(=O)=O)[C@H](CC[C@H]2OC)C1:

bond	length (Å)
C1#C2	1.207
C2-N3	1.355
N3-C4	1.441
C4-O5	1.447
O5-C6	1.404
C6-S7	1.854
S7-C8	1.764
S7=O9	1.441
S7=O10	1.434
C6-C11	1.533
C11-C12	1.523
C12-C13	1.552
C13-C14	1.551
C14-O15	1.404
O15-C16	1.412
C11-C17	1.515
C17-N3	1.481
C14-C6	1.530

angle	value (degrees)
C1-C2-N3	178.2
C2-N3-C4	115.2
C2-N3-C17	114.2
C4-N3-C17	112.9
N3-C4-O5	114.3
C4-O5-C6	113.4
O5-C6-S7	108.0
O5-C6-C11	112.1
O5-C6-C14	113.4
S7-C6-C11	113.5
S7-C6-C14	110.3
C11-C6-C14	99.4
C6-S7-C8	103.4
C6-S7-O9	107.8

C#CN1CO[C@]2(S(C)(=O)=O)[C@@H](CC[C@@H]2OC)C1:

bond	length (Å)
C1#C2	1.207
C2-N3	1.350
N3-C4	1.453
C4-O5	1.414
O5-C6	1.407
C6-S7	1.819
S7-C8	1.762
S7=O9	1.439
S7=O10	1.437
C6-C11	1.541
C11-C12	1.551
C12-C13	1.535
C13-C14	1.525
C14-O15	1.403
O15-C16	1.413
C11-C17	1.520
C17-N3	1.465
C14-C6	1.530

angle	value (degrees)
C1-C2-N3	179.0
C2-N3-C4	114.2
C2-N3-C17	115.7
C4-N3-C17	110.7
N3-C4-O5	110.1
C4-O5-C6	116.2
O5-C6-S7	110.1
O5-C6-C11	114.1
O5-C6-C14	108.0
S7-C6-C11	110.1
S7-C6-C14	112.1
C11-C6-C14	102.4
C6-S7-C8	104.7
C6-S7-O9	107.5